## Bonds broken and formed, computed (gas phase, 298.15 K, bond dissociation enthalpies in kcal/mol, machine-learned potential, ±0.5 kcal/mol)

CC(C=O)OS(C)(=O)=O + N -> CC(N)OS(C)(=O)=O + C=O; broken C-C in CC(C=O)OS(C)(=O)=O 80.5, N-H in N 107.2; formed C-N in CC(N)OS(C)(=O)=O 93.2, C-H in C=O 88.1; ΔH 187.7 - 181.3 = 6.4 kcal/mol